Electron affinities of radicals, computed (isolated molecules, 298.15 K, ±0.5 kcal/mol)

radical: anion | electron affinity (kcal/mol)
N#CC1=CC(F)=N[N]1: N#Cc1cc(F)n[n-]1 | 91.6